Enthalpies of isomers, computed (gas phase, 298.15 K, ±1.1 kJ/mol)

**C14H19F2N3O**

{"isomer": "C[C@]1(C(F)(F)NC(=O)Nc2ccccc2)CC[C@H](N)C1", "relative_enthalpy_kj_per_mol": 2.7}
{"isomer": "C[C@]1(C(F)(F)NC(=O)Nc2ccccc2)CC[C@@H](N)C1", "relative_enthalpy_kj_per_mol": 0.0}

**C12H14O3**

{"isomer": "COc1ccc(/C=C(\\C)OC(C)=O)cc1", "relative_enthalpy_kj_per_mol": 3.7}
{"isomer": "COc1ccc(/C=C(/C)OC(C)=O)cc1", "relative_enthalpy_kj_per_mol": 0.0}

**C7H13NO**

{"isomer": "CC(C)[C@H]1N[C@@H]1[C@@H]1CO1", "relative_enthalpy_kj_per_mol": 64.2}
{"isomer": "OCCC/N=C/C1CC1", "relative_enthalpy_kj_per_mol": 0.0}

**C16H21N5**

{"isomer": "CN[C@H]1CCNC[C@H](/C=N\\c2ccc3nccnc3c2)C1", "relative_enthalpy_kj_per_mol": 11.5}
{"isomer": "CN[C@H]1CCNC[C@@H](/C=N\\c2ccc3nccnc3c2)C1", "relative_enthalpy_kj_per_mol": 8.2}
{"isomer": "CN[C@H]1CCNC[C@@H](/C=N/c2ccc3nccnc3c2)C1", "relative_enthalpy_kj_per_mol": 3.9}
{"isomer": "CN[C@H]1CCNC[C@H](/C=N/c2ccc3nccnc3c2)C1", "relative_enthalpy_kj_per_mol": 0.0}

**C11H11F3O2**

{"isomer": "FC(F)(F)O[C@H]1CC[C@H]1Oc1ccccc1", "relative_enthalpy_kj_per_mol": 13.7}
{"isomer": "FC(F)(F)O[C@H]1CC[C@@H]1Oc1ccccc1", "relative_enthalpy_kj_per_mol": 0.0}

**C9H12N2O2Si**

{"isomer": "C/N=C(/C[SiH3])c1ccc([N+](=O)[O-])cc1", "relative_enthalpy_kj_per_mol": 9.0}
{"isomer": "C/N=C(\\C[SiH3])c1ccc([N+](=O)[O-])cc1", "relative_enthalpy_kj_per_mol": 0.0}

**C9H12OS**

{"isomer": "C=C[C@H](CO)S/C=C/C#CC", "relative_enthalpy_kj_per_mol": 7.5}
{"isomer": "C=C[C@H](CO)S/C=C\\C#CC", "relative_enthalpy_kj_per_mol": 0.0}

**C9H18N2O2S**

{"isomer": "ON[C@H](O)C[C@H]1CCN[C@@H]2CSC[C@@H]12", "relative_enthalpy_kj_per_mol": 16.5}
{"isomer": "ON[C@H](O)C[C@H]1CCN[C@@H]2CSC[C@H]12", "relative_enthalpy_kj_per_mol": 15.3}
{"isomer": "ON[C@H](O)C[C@H]1CCN[C@H]2CSC[C@@H]12", "relative_enthalpy_kj_per_mol": 3.1}
{"isomer": "ON[C@H](O)C[C@H]1CCN[C@H]2CSC[C@H]12", "relative_enthalpy_kj_per_mol": 0.0}